Distorted molecules: calculated positions (Å), displacements from the relaxed shape (Å), forces (eV/Å, ±0.009) and work on the way back, half of force times distance (eV); atoms in the order of the SMILES, hydrogens last

## C#CCC/C=C/N

atom x y z dx dy dz Fx Fy Fz work
C1 3.197 -0.233 2.196 0.000 0.000 0.000 -0.021 0.003 -0.007 0.000
C2 2.079 0.000 1.809 0.000 0.000 0.000 0.021 -0.005 0.003 0.000
C3 0.738 0.270 1.297 0.000 0.000 0.000 -0.041 0.013 -0.013 0.000
C4 0.655 0.129 -0.229 0.000 0.000 0.000 -0.008 -0.042 -0.039 0.000
C5 -0.713 0.447 -0.746 0.000 0.000 0.000 -0.263 0.096 -0.143 0.000
C6 -1.481 -0.446 -1.377 0.000 0.000 0.000 -1.027 -0.597 -0.480 0.000
N7 -2.773 -0.252 -1.960 -0.051 -0.062 0.003 4.059 5.444 0.750 0.271
H8 4.178 -0.437 2.547 0.000 0.000 0.000 0.004 0.001 0.001 0.000
H9 0.026 -0.414 1.762 0.000 0.000 0.000 0.007 0.001 0.000 0.000
H10 0.439 1.279 1.586 0.000 0.000 0.000 0.008 -0.004 0.005 0.000
H11 0.930 -0.889 -0.508 0.000 0.000 0.000 -0.001 0.006 0.001 0.000
H12 1.401 0.789 -0.675 0.000 0.000 0.000 0.009 0.016 -0.008 0.000
H13 -1.083 1.457 -0.597 0.000 0.000 0.000 -0.005 0.010 0.025 0.000
H14 -1.119 -1.454 -1.534 0.000 0.000 0.000 0.127 -0.025 0.048 0.000
H15 -3.161 0.658 -1.643 0.000 0.000 0.000 0.081 -1.300 -0.517 0.000
H16 -3.362 -0.965 -1.924 0.000 0.000 0.000 -2.950 -3.619 0.376 0.000

Sum of the work: 0.271 eV. Energy above the relaxed shape: 0.254 eV

## N#Cc1ccc(CC(=O)c2ccncc2)cc1

atom x y z dx dy dz Fx Fy Fz work
N1 -0.889 -2.864 5.007 -0.008 -0.007 -0.011 0.180 0.566 -0.483 0.000
C2 -0.793 -2.046 4.184 0.012 0.019 0.009 -0.552 -0.858 0.704 0.008
C3 -0.753 -1.073 3.142 -0.042 0.011 0.008 1.719 -0.196 0.648 0.035
C4 -1.829 -0.799 2.366 -0.003 -0.004 0.019 -1.256 0.240 -1.206 0.010
C5 -1.726 0.129 1.313 0.001 -0.028 -0.030 -0.418 0.451 0.396 0.012
C6 -0.545 0.842 1.131 -0.015 0.009 0.016 0.486 -0.478 -0.113 0.007
C7 -0.429 1.892 0.033 -0.002 0.010 0.001 -0.263 -0.774 0.312 0.003
C8 0.780 1.629 -0.818 -0.010 -0.013 0.023 -0.430 -0.141 -0.665 0.005
O9 1.776 2.299 -0.703 -0.026 0.009 -0.025 0.500 0.179 0.209 0.008
C10 0.707 0.561 -1.877 -0.031 -0.008 0.006 1.075 -0.114 -0.265 0.017
C11 1.862 0.395 -2.673 0.009 0.031 0.019 -2.104 -1.740 -0.756 0.044
C12 1.794 -0.601 -3.688 -0.006 0.024 -0.025 0.782 0.320 0.302 0.002
N13 0.756 -1.412 -3.912 0.022 -0.007 -0.040 -0.756 0.808 0.783 0.027
C14 -0.333 -1.198 -3.121 -0.007 0.007 -0.032 0.294 -0.709 -0.505 -0.005
C15 -0.404 -0.268 -2.102 -0.027 -0.029 -0.013 1.178 0.676 -0.236 0.024
C16 0.598 0.507 1.931 0.019 -0.030 0.022 -1.692 0.865 -1.299 0.043
C17 0.475 -0.436 2.904 -0.020 -0.022 -0.010 0.964 -0.024 0.783 0.013
H18 -2.753 -1.331 2.540 0.003 -0.017 0.015 -0.071 0.070 -0.026 0.001
H19 -2.625 0.383 0.725 -0.031 -0.001 -0.011 0.644 -0.271 0.294 0.011
H20 -1.324 1.914 -0.591 0.012 0.026 -0.024 -0.023 -0.112 0.118 0.003
H21 -0.300 2.860 0.467 -0.001 -0.008 -0.009 0.107 0.638 0.295 0.004
H22 2.741 0.952 -2.525 0.007 -0.021 0.030 0.745 0.684 0.187 0.002
H23 2.667 -0.774 -4.339 0.017 0.029 -0.031 -0.477 0.154 0.405 0.008
H24 -1.184 -1.848 -3.305 -0.006 -0.001 -0.036 0.174 0.063 -0.043 0.000
H25 -1.264 -0.158 -1.489 0.005 -0.015 -0.001 -0.655 -0.123 0.231 0.001
H26 1.499 1.055 1.750 -0.014 -0.001 0.010 0.468 0.027 0.085 0.003
H27 1.363 -0.634 3.518 0.011 0.008 -0.012 -0.617 -0.200 -0.155 0.003

Sum of the work: 0.290 eV. Energy above the relaxed shape: 0.291 eV